Effects of one substituent (computed, isolated molecules, 298.15 K, ±0.02 eV)

**Bond dissociation enthalpy**

substituent: molecule | product | bond dissociation enthalpy (eV)
- chloro: COC(C)(O)CCl | CO[C](C)CCl + [OH] | 4.178
- fluoro: COC(C)(O)CF | CO[C](C)CF + [OH] | 4.272
- H: COC(C)(C)O | CO[C](C)C + [OH] | 4.346
- cyano: COC(C)(O)CC#N | CO[C](C)CC#N + [OH] | 4.352
- dihydroxyboryl: COC(C)(O)CB(O)O | CO[C](C)CB(O)O + [OH] | 4.378
- phenyl: COC(C)(O)Cc1ccccc1 | CO[C](C)Cc1ccccc1 + [OH] | 4.379
- vinyl: C=CCC(C)(O)OC | C=CC[C](C)OC + [OH] | 4.401
- hydroxy: COC(C)(O)CO | CO[C](C)CO + [OH] | 4.451

- dimethylamino: CN(C)CNC(=O)CC=O | CN(C)CN[C]=O + [CH2]C=O | 3.492
- methoxycarbonyl: COC(=O)CNC(=O)CC=O | COC(=O)CN[C]=O + [CH2]C=O | 3.499
- vinyl: C=CCNC(=O)CC=O | C=CCN[C]=O + [CH2]C=O | 3.509
- formyl: O=CCNC(=O)CC=O | O=[C]NCC=O + [CH2]C=O | 3.511
- amino: NCNC(=O)CC=O | NCN[C]=O + [CH2]C=O | 3.515
- methyl: CCNC(=O)CC=O | CCN[C]=O + [CH2]C=O | 3.516
- acetamido: CC(=O)NCNC(=O)CC=O | CC(=O)NCN[C]=O + [CH2]C=O | 3.517
- isopropyl: CC(C)CNC(=O)CC=O | CC(C)CN[C]=O + [CH2]C=O | 3.522
- fluoro: O=CCC(=O)NCF | [CH2]C=O + O=[C]NCF | 3.529
- carbamoyl: NC(=O)CNC(=O)CC=O | NC(=O)CN[C]=O + [CH2]C=O | 3.563
- hydroxy: O=CCC(=O)NCO | [CH2]C=O + O=[C]NCO | 3.564
- bromo: O=CCC(=O)NCBr | [CH2]C=O + O=[C]NCBr | 3.575

**Proton affinity**

substituent: molecule | product | proton affinity (eV)
- chloro: C#CCC(O)Cl | C#CCC([OH2+])Cl | 7.765
- mercapto: C#CCC(O)S | C#CCC([OH2+])S | 8.146
- silyl: C#CCC(O)[SiH3] | C#CCC([OH2+])[SiH3] | 8.259
- methyl: C#CCC(C)O | C#CCC(C)[OH2+] | 8.312
- 4-chlorophenyl: C#CCC(O)c1ccc(Cl)cc1 | C#CCC([OH2+])c1ccc(Cl)cc1 | 8.353
- vinyl: C#CCC(O)C=C | C#CCC([OH2+])C=C | 8.370
- propargyl: C#CCC(O)CC#C | C#CCC([OH2+])CC#C | 8.425
- 2-furyl: C#CCC(O)c1ccco1 | C#CCC([OH2+])c1ccco1 | 8.467
- trimethylsilyl: C#CCC(O)[Si](C)(C)C | C#CCC([OH2+])[Si](C)(C)C | 8.600